Conformers (computed, gas phase, atoms numbered as in the SMILES, hydrogens last, ±0.1 kcal/mol)

O=C[C@@H]1CCC[C@@H](B(O)O)O1

conformer,shape,energy above the lowest (kcal/mol)
1,O1-C2-C3-C4 -25°; C6-C7-B8-O9 122°; C7-B8-O9-H21 0°; C7-B8-O10-H22 0°; C2 on C3 axial; B8 on C7 equatorial; hydrogen bond O9-H···O11 2.12 Å,0.00
2,O1-C2-C3-C4 -74°; C6-C7-B8-O9 118°; C7-B8-O9-H21 1°; C7-B8-O10-H22 180°; hydrogen bond O9-H···O11 2.12 Å,2.18
3,O1-C2-C3-C4 -24°; C6-C7-B8-O9 121°; C7-B8-O9-H21 1°; C7-B8-O10-H22 0°; hydrogen bond O9-H···O11 2.13 Å,4.58
4,O1-C2-C3-C4 -25°; C6-C7-B8-O9 124°; C7-B8-O9-H21 -179°; C7-B8-O10-H22 -180°,9.06

O=C[C@@H]1CCC[C@H](B(O)O)O1

conformer,shape,energy above the lowest (kcal/mol)
1,O1-C2-C3-C4 -54°; C6-C7-B8-O9 56°; C7-B8-O9-H21 -180°; C7-B8-O10-H22 0°; C2 on C3 equatorial; B8 on C7 equatorial; hydrogen bond O10-H···O11 2.14 Å,0.00
2,O1-C2-C3-C4 -55°; C6-C7-B8-O9 59°; C7-B8-O9-H21 1°; C7-B8-O10-H22 -1°; C2 on C3 equatorial; B8 on C7 equatorial; hydrogen bond O10-H···O11 2.13 Å,2.93
3,O1-C2-C3-C4 121°; C6-C7-B8-O9 -123°; C7-B8-O9-H21 0°; C7-B8-O10-H22 0°; C2 on C3 equatorial; B8 on C7 equatorial; hydrogen bond O9-H···O11 2.10 Å,4.19
4,O1-C2-C3-C4 -56°; C6-C7-B8-O9 163°; C7-B8-O9-H21 176°; C7-B8-O10-H22 -179°; C2 on C3 equatorial; B8 on C7 equatorial,7.88
5,O1-C2-C3-C4 120°; C6-C7-B8-O9 132°; C7-B8-O9-H21 179°; C7-B8-O10-H22 -176°; C2 on C3 equatorial; B8 on C7 equatorial,10.19

COC(=O)C[C@@H](Cl)C=O

conformer,shape,energy above the lowest (kcal/mol)
1,C1-O2-C3-O4 1°; O2-C3-C5-C6 162°; C3-C5-C6-Cl7 172°; C5-C6-C8-O9 1°,0.00
2,C1-O2-C3-O4 1°; O2-C3-C5-C6 -153°; C3-C5-C6-Cl7 73°; C5-C6-C8-O9 14°,0.47
3,C1-O2-C3-O4 -1°; O2-C3-C5-C6 159°; C3-C5-C6-Cl7 -66°; C5-C6-C8-O9 60°,0.48
4,C1-O2-C3-O4 -3°; O2-C3-C5-C6 -26°; C3-C5-C6-Cl7 177°; C5-C6-C8-O9 7°,1.29
5,C1-O2-C3-O4 2°; O2-C3-C5-C6 46°; C3-C5-C6-Cl7 62°; C5-C6-C8-O9 15°,1.43

16
COC(=O)C[C@@H](Cl)C=O conformer 1, 0.00 kcal/mol
C 0.70 -2.68 -0.83
O 0.05 -1.80 0.10
C -0.15 -0.56 -0.36
O 0.16 -0.19 -1.46
C -0.86 0.29 0.66
C -0.68 1.75 0.32
Cl -1.69 2.78 1.38
C 0.75 2.23 0.52
O 1.63 1.50 0.88
H 1.68 -2.30 -1.07
H 0.77 -3.63 -0.32
H 0.11 -2.77 -1.74
H -1.92 0.04 0.64
H -0.48 0.07 1.65
H -0.98 1.96 -0.70
H 0.92 3.30 0.33

16
COC(=O)C[C@@H](Cl)C=O conformer 2, 0.47 kcal/mol
C -1.52 2.34 1.32
O -1.36 1.27 0.38
C -0.14 0.72 0.36
O 0.77 1.07 1.08
C -0.04 -0.35 -0.69
C 1.00 -1.38 -0.33
Cl 0.43 -2.43 1.00
C 1.38 -2.28 -1.49
O 1.09 -2.03 -2.63
H -1.32 1.98 2.33
H -2.55 2.67 1.22
H -0.83 3.15 1.09
H -1.01 -0.81 -0.86
H 0.26 0.13 -1.63
H 1.90 -0.89 0.05
H 1.95 -3.18 -1.21

16
COC(=O)C[C@@H](Cl)C=O conformer 3, 0.48 kcal/mol
C 0.57 0.15 2.82
O 1.01 0.44 1.49
C 0.15 0.08 0.53
O -0.91 -0.45 0.73
C 0.66 0.46 -0.84
C -0.03 -0.36 -1.92
Cl 0.39 -2.08 -1.79
C -1.54 -0.17 -1.88
O -2.02 0.92 -2.04
H 1.38 0.46 3.47
H 0.38 -0.91 2.93
H -0.34 0.70 3.04
H 1.74 0.35 -0.89
H 0.42 1.51 -1.00
H 0.31 -0.03 -2.90
H -2.15 -1.07 -1.74

16
COC(=O)C[C@@H](Cl)C=O conformer 4, 1.29 kcal/mol
C -0.50 -2.49 -0.07
O -0.57 -1.06 -0.06
C 0.03 -0.48 0.99
O 0.54 -1.10 1.89
C -0.07 1.02 0.95
C -0.22 1.58 -0.45
Cl -0.40 3.36 -0.40
C 0.99 1.31 -1.32
O 1.90 0.61 -0.97
H -0.99 -2.90 0.81
H -1.01 -2.80 -0.98
H 0.54 -2.81 -0.09
H 0.81 1.42 1.43
H -0.94 1.31 1.54
H -1.10 1.20 -0.95
H 0.98 1.81 -2.30

N#Cc1nc(F)ncc1CCO

conformer,shape,energy above the lowest (kcal/mol)
1,C8-C9-C10-C11 -90°; C9-C10-C11-O12 62°; C10-C11-O12-H18 -175°,0.00
2,C8-C9-C10-C11 87°; C9-C10-C11-O12 -61°; C10-C11-O12-H18 -83°,1.23
3,C8-C9-C10-C11 96°; C9-C10-C11-O12 -179°; C10-C11-O12-H18 -74°,1.38
4,C8-C9-C10-C11 84°; C9-C10-C11-O12 59°; C10-C11-O12-H18 179°,1.43
5,C8-C9-C10-C11 20°; C9-C10-C11-O12 -71°; C10-C11-O12-H18 -173°,1.66

18
N#Cc1nc(F)ncc1CCO conformer 1, 0.00 kcal/mol
N 0.66 -1.21 -3.06
C 0.09 -0.52 -2.33
C -0.58 0.29 -1.34
N -1.19 1.39 -1.79
C -1.78 2.11 -0.85
F -2.39 3.19 -1.27
N -1.83 1.89 0.45
C -1.21 0.78 0.86
C -0.55 -0.09 -0.00
C 0.17 -1.30 0.49
C 1.63 -1.00 0.82
O 1.62 -0.04 1.86
H -1.23 0.58 1.92
H 0.14 -2.10 -0.26
H -0.31 -1.68 1.39
H 2.13 -1.92 1.13
H 2.13 -0.61 -0.07
H 2.52 0.23 2.04

18
N#Cc1nc(F)ncc1CCO conformer 2, 1.23 kcal/mol
N 2.66 -1.59 1.41
C 1.53 -1.46 1.19
C 0.15 -1.25 0.86
N -0.76 -1.86 1.63
C -2.01 -1.62 1.30
F -2.91 -2.22 2.05
N -2.48 -0.88 0.32
C -1.56 -0.28 -0.43
C -0.19 -0.42 -0.21
C 0.84 0.30 -1.04
C 1.14 1.68 -0.47
O -0.01 2.51 -0.45
H -1.92 0.34 -1.23
H 1.76 -0.28 -1.08
H 0.47 0.40 -2.06
H 1.48 1.59 0.56
H 1.94 2.15 -1.05
H -0.13 2.90 -1.31

18
N#Cc1nc(F)ncc1CCO conformer 3, 1.38 kcal/mol
N 0.32 3.16 0.03
C -0.09 2.17 0.48
C -0.55 0.90 0.98
N -1.54 0.92 1.88
C -1.92 -0.27 2.30
F -2.89 -0.27 3.18
N -1.45 -1.46 1.97
C -0.46 -1.44 1.07
C 0.06 -0.27 0.52
C 1.13 -0.28 -0.52
C 0.55 -0.19 -1.93
O 1.55 -0.22 -2.92
H -0.06 -2.41 0.79
H 1.72 -1.20 -0.44
H 1.81 0.56 -0.36
H -0.07 0.72 -2.01
H -0.10 -1.04 -2.11
H 2.00 0.62 -2.92

18
N#Cc1nc(F)ncc1CCO conformer 4, 1.43 kcal/mol
N -1.47 1.50 2.56
C -0.59 1.25 1.85
C 0.47 0.96 0.92
N 1.71 1.26 1.33
C 2.65 1.02 0.44
F 3.88 1.29 0.83
N 2.54 0.55 -0.79
C 1.30 0.26 -1.16
C 0.18 0.44 -0.34
C -1.19 0.05 -0.78
C -1.45 -1.43 -0.53
O -1.29 -1.65 0.85
H 1.18 -0.12 -2.17
H -1.94 0.63 -0.25
H -1.31 0.25 -1.85
H -2.47 -1.68 -0.86
H -0.75 -2.03 -1.11
H -1.46 -2.57 1.05

C#CO[C@@H]1CSC[C@@H]1[P@](C)CC(C)(C)C

conformer,shape,energy above the lowest (kcal/mol)
1,C2-O3-C4-C5 -70°; C7-C8-P9-C10 66°; C8-P9-C11-C12 -156°; P9-C11-C12-C13 -56°,0.00
2,C2-O3-C4-C5 -69°; C7-C8-P9-C10 67°; C8-P9-C11-C12 -158°; P9-C11-C12-C13 -56°,0.00
3,C2-O3-C4-C5 -68°; C7-C8-P9-C10 -175°; C8-P9-C11-C12 -161°; P9-C11-C12-C13 65°,0.44
4,C2-O3-C4-C5 -68°; C7-C8-P9-C10 -179°; C8-P9-C11-C12 -131°; P9-C11-C12-C13 -179°,1.14
5,C2-O3-C4-C5 -69°; C7-C8-P9-C10 -67°; C8-P9-C11-C12 -160°; P9-C11-C12-C13 -175°,1.50

C#CO[C@@H]1CSC[C@H]1[P@](C)CC(C)(C)C

conformer,shape,energy above the lowest (kcal/mol)
1,C2-O3-C4-C5 -175°; C7-C8-P9-C10 -56°; C8-P9-C11-C12 -158°; P9-C11-C12-C13 65°,0.00
2,C2-O3-C4-C5 -72°; C7-C8-P9-C10 -54°; C8-P9-C11-C12 -154°; P9-C11-C12-C13 -176°,0.37
3,C2-O3-C4-C5 58°; C7-C8-P9-C10 -54°; C8-P9-C11-C12 -153°; P9-C11-C12-C13 65°,0.38
4,C2-O3-C4-C5 62°; C7-C8-P9-C10 -175°; C8-P9-C11-C12 -157°; P9-C11-C12-C13 66°,1.16
5,C2-O3-C4-C5 68°; C7-C8-P9-C10 54°; C8-P9-C11-C12 -92°; P9-C11-C12-C13 -65°,1.96